Dissociation curves of CC(C)CCCl and c1ccoc1 (furan), C···C, computed (isolated molecules, molecules kept rigid in the shapes that they have in contact, zero with the same shapes far apart, ±0.1 kcal/mol)

distance (Å)  energy (kcal/mol)
3.10          -1.7
3.30          -3.2
3.50          -3.5
3.70          -3.3
3.90          -2.9
4.20          -2.3
4.50          -1.7
5.00          -1.1
5.50          -0.7
6.50          -0.3
7.50          -0.2
9.50          -0.1